Calculated isomers of C11H16O (isolated molecules, 298.15 K, machine-learned potential, ±0.2 kcal/mol)

isomer,enthalpy above the lowest of these (kcal/mol)
CC(=O)C/C=C\C=C\C1CCC1,0.8
CC(=O)C/C=C/C=C/C1CCC1,0.0
CC(=O)C/C=C/C=C\C1CCC1,1.3
CC(=O)C/C=C\C=C/C1CCC1,2.3